Reaction energies, computed (gas phase, 298.15 K, from a machine-learned potential, ±4 kJ/mol)

reaction: ΔH (kJ/mol), Gibbs energy of reaction (kJ/mol)
Nc1ccc(C2=CC(=O)C=CC2=O)cc1 + hydrogen cyanide (C#N) -> N#CC1(O)C=CC(=O)C=C1c1ccc(N)cc1: -23.1, 24.4
Nc1ccc(C2=CC(=O)C=CC2=O)cc1 + water (O) -> Nc1ccc(C2=CC(=O)C=CC2(O)O)cc1: -4.2, 44.5